# Computed enthalpies of homolysis (gas phase, 298.15 K, some bonds left out, ±2 kJ/mol)

## CP(C)c1nnns1

bond: radicals formed | enthalpy of homolysis (kJ/mol)
- C-H: [CH2]P(C)c1nnns1 + [H] | 410
- C-P: C[P]C + [c]1nnns1 | 381
- C-P: [CH3] + C[P]c1nnns1 | 298

## CP(C)c1nnon1

- C-H: [CH2]P(C)c1nnon1 + [H] | 416
- C-P: C[P]C + [c]1nnon1 | 410
- C-P: [CH3] + C[P]c1nnon1 | 303

## CP(C)c1noc(NNC(C)(C)C(=O)O)n1

- C-O: CP(C)c1noc(NNC(C)(C)[C]=O)n1 + [OH] | 456
- C-H: [CH2]C(C)(NNc1nc(P(C)C)no1)C(=O)O + [H] | 431
- C-H: [CH2]P(C)c1noc(NNC(C)(C)C(=O)O)n1 + [H] | 414
- C-N: CP(C)c1n[c]on1 + CC(C)(N[NH])C(=O)O | 396
- C-P: C[P]C + CC(C)(NNc1n[c]no1)C(=O)O | 385
- C-C: C[C](C)NNc1nc(P(C)C)no1 + O=[C]O | 366
- N-H: CP(C)c1noc(N[N]C(C)(C)C(=O)O)n1 + [H] | 352
- N-H: CP(C)c1noc([N]NC(C)(C)C(=O)O)n1 + [H] | 322
- C-C: C[C](NNc1nc(P(C)C)no1)C(=O)O + [CH3] | 314
- C-P: [CH3] + C[P]c1noc(NNC(C)(C)C(=O)O)n1 | 304
- C-N: CP(C)c1noc(N[NH])n1 + C[C](C)C(=O)O | 252
- N-N: CP(C)c1noc([NH])n1 + CC(C)([NH])C(=O)O | 251

## CP(C)c1nscc1C(O)n1cncn1

- C-H: CP(C)c1nscc1C(O)n1[c]ncn1 + [H] | 498
- C-H: CP(C)c1nscc1C(O)n1cn[c]n1 + [H] | 495
- C-H: CP(C)c1ns[c]c1C(O)n1cncn1 + [H] | 490
- O-H: CP(C)c1nscc1C([O])n1cncn1 + [H] | 458
- C-C: CP(C)c1[c]csn1 + O[CH]n1cncn1 | 422
- C-H: [CH2]P(C)c1nscc1C(O)n1cncn1 + [H] | 413
- C-P: C[P]C + OC(c1[c]nsc1)n1cncn1 | 363
- C-N: CP(C)c1nscc1[CH]O + C1=NC=N[N]1 | 354
- C-H: CP(C)c1nscc1[C](O)n1cncn1 + [H] | 350
- C-O: CP(C)c1nscc1[CH]n1cncn1 + [OH] | 349
- C-P: [CH3] + C[P]c1nscc1C(O)n1cncn1 | 299

## CP(C)c1oc(C#Cc2nnno2)cc1SCB(O)O

- B-O: CP(C)c1oc(C#Cc2nnno2)cc1SC[B]O + [OH] | 636
- C-C: CP(C)c1o[c]cc1SCB(O)O + [C]#Cc1nnno1 | 621
- C-H: CP(C)c1oc(C#Cc2nnno2)[c]c1SCB(O)O + [H] | 507
- C-B: [CH2]Sc1cc(C#Cc2nnno2)oc1P(C)C + O[B]O | 421
- C-H: [CH2]P(C)c1oc(C#Cc2nnno2)cc1SCB(O)O + [H] | 414
- C-P: C[P]C + OB(O)CSc1[c]oc(C#Cc2nnno2)c1 | 412
- C-S: CP(C)c1[c]cc(C#Cc2nnno2)o1 + OB(O)C[S] | 397
- C-H: CP(C)c1oc(C#Cc2nnno2)cc1S[CH]B(O)O + [H] | 378
- C-P: [CH3] + C[P]c1oc(C#Cc2nnno2)cc1SCB(O)O | 291
- C-S: CP(C)c1oc(C#Cc2nnno2)cc1[S] + [CH2]B(O)O | 271

## CP(C)n1cnc(F)n1

- C-F: CP(C)n1cn[c]n1 + [F] | 550
- C-H: CP(C)n1[c]nc(F)n1 + [H] | 498
- C-H: [CH2]P(C)n1cnc(F)n1 + [H] | 420
- N-P: C[P]C + FC1=N[N]C=N1 | 363
- C-P: [CH3] + C[P]n1cnc(F)n1 | 315